# Calculated proton affinities (isolated molecules, 298.15 K, ±2 kJ/mol)

## O=CCCC(=O)CCl

| ion formed | atom | proton affinity (kJ/mol) |
| --- | --- | --- |
| O=CCCC(=[OH+])CCl | O | 848 |

## COC=CN(C)CBr

| ion formed | atom | proton affinity (kJ/mol) |
| --- | --- | --- |
| COC=C[NH+](C)CBr | N | 909 |
| C[OH+]C=CN(C)CBr | O | 799 |

## CCCOC(=O)C(N)F

| ion formed | atom | proton affinity (kJ/mol) |
| --- | --- | --- |
| CCCOC(=O)C([NH3+])F | N | 855 |
| CCCOC(=[OH+])C(N)F | O | 834 |
| CCC[OH+]C(=O)C(N)F | O | 760 |

## O=CCC#CC[N+](=O)[O-]

| ion formed | atom | proton affinity (kJ/mol) |
| --- | --- | --- |
| O=[N+]([O-])CC#CCC=[OH+] | O | 822 |